**Conformers (computed, isolated molecules, atoms numbered as in the SMILES, hydrogens last, ±0.1 kcal/mol)**

CC(=O)[C@H](C(=O)c1[nH]ccc1Cl)[N+](=O)[O-]

{"conformer": "1", "shape": "C1-C2-C4-C5 87°; C2-C4-C5-O6 -13°; C4-C5-C7-N8 -179°; C2-C4-N13-O14 -71°", "delta_e_kcal_per_mol": 0.00}
{"conformer": "2", "shape": "C1-C2-C4-C5 -175°; C2-C4-C5-O6 -106°; C4-C5-C7-N8 -178°; C2-C4-N13-O14 -154°", "delta_e_kcal_per_mol": 0.44}
{"conformer": "3", "shape": "C1-C2-C4-C5 -74°; C2-C4-C5-O6 -8°; C4-C5-C7-N8 178°; C2-C4-N13-O14 102°", "delta_e_kcal_per_mol": 1.08}
{"conformer": "4", "shape": "C1-C2-C4-C5 25°; C2-C4-C5-O6 -101°; C4-C5-C7-N8 180°; C2-C4-N13-O14 -155°", "delta_e_kcal_per_mol": 1.15}

CC(=O)[C@H]([C@@H](CO)C(C)(C)n1cnnn1)S(=O)(=O)Nc1nnns1

{"conformer": "1", "shape": "C1-C2-C4-C5 -136°; C2-C4-C5-C6 -57°; C4-C5-C6-O7 83°; C5-C6-O7-H32 -74°; C4-C5-C8-C9 -59°; hydrogen bond O7-H···O3 1.92 Å", "delta_e_kcal_per_mol": 0.00}
{"conformer": "2", "shape": "C1-C2-C4-C5 87°; C2-C4-C5-C6 -38°; C4-C5-C6-O7 67°; C5-C6-O7-H32 -177°; C4-C5-C8-C9 -58°", "delta_e_kcal_per_mol": 1.66}
{"conformer": "3", "shape": "C1-C2-C4-C5 -103°; C2-C4-C5-C6 -19°; C4-C5-C6-O7 68°; C5-C6-O7-H32 -158°; C4-C5-C8-C9 -54°", "delta_e_kcal_per_mol": 2.26}
{"conformer": "4", "shape": "C1-C2-C4-C5 -164°; C2-C4-C5-C6 -55°; C4-C5-C6-O7 -103°; C5-C6-O7-H32 -62°; C4-C5-C8-C9 -65°; hydrogen bond O7-H···N15 2.29 Å; hydrogen bond N19-H···O7 1.93 Å", "delta_e_kcal_per_mol": 2.51}
{"conformer": "5", "shape": "C1-C2-C4-C5 -134°; C2-C4-C5-C6 -38°; C4-C5-C6-O7 -154°; C5-C6-O7-H32 170°; C4-C5-C8-C9 74°", "delta_e_kcal_per_mol": 4.54}